## Calculated proton affinities (isolated molecules, 298.15 K, ±0.03 eV)

### COc1cccc(CCN2CCCC3CCCCCC32)c1

| ion formed | atom | proton affinity (eV) |
| --- | --- | --- |
| COc1cccc(CC[NH+]2CCCC3CCCCCC32)c1 | N | 10.542 |
| C[OH+]c1cccc(CCN2CCCC3CCCCCC32)c1 | O | 8.293 |

### COc1cccc(CCc2ccc3nnncc3n2)c1

| ion formed | atom | proton affinity (eV) |
| --- | --- | --- |
| COc1cccc(CCc2ccc3n[nH+]ncc3n2)c1 | N | 9.620 |
| COc1cccc(CCc2ccc3nn[nH+]cc3n2)c1 | N | 9.535 |
| COc1cccc(CCc2ccc3nnncc3[nH+]2)c1 | N | 9.511 |
| COc1cccc(CCc2ccc3[nH+]nncc3n2)c1 | N | 9.298 |
| C[OH+]c1cccc(CCc2ccc3nnncc3n2)c1 | O | 8.223 |

### COc1cccc(F)c1Nc1ccc2nnoc2c1

| ion formed | atom | proton affinity (eV) |
| --- | --- | --- |
| COc1cccc(F)c1[NH2+]c1ccc2nnoc2c1 | N | 9.160 |
| COc1cccc(F)c1Nc1ccc2[nH+]noc2c1 | N | 9.064 |
| COc1cccc(F)c1Nc1ccc2n[nH+]oc2c1 | N | 8.999 |

### COc1cccc(OC(C)C(N)=O)c1

| ion formed | atom | proton affinity (eV) |
| --- | --- | --- |
| COc1cccc(OC(C)C(N)=[OH+])c1 | O | 9.173 |
| C[OH+]c1cccc(OC(C)C(N)=O)c1 | O | 8.268 |

### COc1cccc(OC2CCC3CCCCCCC3C2)c1

| ion formed | atom | proton affinity (eV) |
| --- | --- | --- |
| COc1cccc([OH+]C2CCC3CCCCCCC3C2)c1 | O | 8.726 |
| C[OH+]c1cccc(OC2CCC3CCCCCCC3C2)c1 | O | 8.310 |